Conformers, computed (gas phase, atoms numbered as in the SMILES, hydrogens last, ±0.004 eV)

**CC(=O)NCC(=O)/C=C\Cc1ccccc1**

conformer	shape	relative energy (eV)
1	C1-C2-N4-C5 178°; C2-N4-C5-C6 -175°; N4-C5-C6-O7 2°; C5-C6-C8-C9 166°; C8-C9-C10-C11 106°	0.000
2	C1-C2-N4-C5 -177°; C2-N4-C5-C6 176°; N4-C5-C6-O7 -1°; C5-C6-C8-C9 -168°; C8-C9-C10-C11 -105°	0.000
3	C1-C2-N4-C5 179°; C2-N4-C5-C6 179°; N4-C5-C6-O7 0°; C5-C6-C8-C9 175°; C8-C9-C10-C11 -171°	0.029

**N[C@H]1C[C@@H](Cc2ccccc2)C(=O)O1**

conformer	shape	relative energy (eV)
1	H15-N1-C2-C3 -176°; C3-C4-C5-C6 55°; C4-C5-C6-C7 80°	0.000
2	H15-N1-C2-C3 -180°; C3-C4-C5-C6 50°; C4-C5-C6-C7 -96°	0.010
3	H15-N1-C2-C3 -57°; C3-C4-C5-C6 -66°; C4-C5-C6-C7 -78°	0.039
4	H15-N1-C2-C3 -58°; C3-C4-C5-C6 -154°; C4-C5-C6-C7 -85°	0.115
5	H15-N1-C2-C3 -175°; C3-C4-C5-C6 -68°; C4-C5-C6-C7 101°	0.122

**C#CCCC(=N)OCF**

conformer	shape	relative energy (eV)
1	C2-C3-C4-C5 -67°; C3-C4-C5-N6 5°; C4-C5-O7-C8 177°; C5-O7-C8-F9 -83°	0.000
2	C2-C3-C4-C5 -60°; C3-C4-C5-N6 121°; C4-C5-O7-C8 -180°; C5-O7-C8-F9 83°	0.005
3	C2-C3-C4-C5 179°; C3-C4-C5-N6 114°; C4-C5-O7-C8 175°; C5-O7-C8-F9 -82°	0.012
4	C2-C3-C4-C5 -67°; C3-C4-C5-N6 7°; C4-C5-O7-C8 -178°; C5-O7-C8-F9 178°	0.039
5	C2-C3-C4-C5 -180°; C3-C4-C5-N6 -121°; C4-C5-O7-C8 -180°; C5-O7-C8-F9 178°	0.049

17
C#CCCC(=N)OCF conformer 1, 0.000 eV
C 0.411 -1.161 3.057
C -0.435 -0.851 2.256
C -1.445 -0.480 1.265
C -0.968 -0.648 -0.174
C 0.138 0.284 -0.582
N 0.792 1.121 0.096
O 0.387 0.108 -1.915
C 1.349 0.940 -2.483
F 0.781 2.142 -2.811
H 1.155 -1.435 3.763
H -1.757 0.552 1.434
H -2.327 -1.103 1.415
H -0.627 -1.670 -0.346
H -1.800 -0.478 -0.857
H 0.520 1.094 1.072
H 2.161 1.130 -1.789
H 1.665 0.455 -3.401

17
C#CCCC(=N)OCF conformer 2, 0.005 eV
C -2.719 -0.804 -0.972
C -1.927 0.103 -1.017
C -0.925 1.165 -1.065
C 0.500 0.608 -1.168
C 0.857 -0.265 -0.002
N 1.214 -1.476 0.007
O 0.744 0.444 1.159
C 1.054 -0.234 2.337
F 2.407 -0.217 2.535
H -3.426 -1.595 -0.929
H -1.009 1.782 -0.170
H -1.119 1.808 -1.923
H 0.612 0.030 -2.083
H 1.202 1.441 -1.198
H 1.216 -1.846 -0.936
H 0.732 -1.270 2.283
H 0.587 0.325 3.141

17
C#CCCC(=N)OCF conformer 3, 0.012 eV
C -2.861 -1.604 2.171
C -2.034 -1.328 1.338
C -1.025 -0.951 0.353
C -0.572 0.503 0.549
C 0.473 0.889 -0.453
N 0.410 1.739 -1.386
O 1.606 0.155 -0.246
C 2.635 0.320 -1.173
F 2.389 -0.462 -2.269
H -3.586 -1.858 2.903
H -1.431 -1.076 -0.652
H -0.165 -1.613 0.436
H -1.424 1.174 0.457
H -0.158 0.613 1.551
H -0.496 2.192 -1.386
H 2.703 1.351 -1.502
H 3.537 -0.043 -0.693

17
C#CCCC(=N)OCF conformer 4, 0.039 eV
C -1.467 -1.107 -2.712
C -0.791 -1.469 -1.782
C 0.018 -1.884 -0.637
C -0.191 -1.016 0.600
C 0.292 0.401 0.460
N 0.734 1.020 -0.553
O 0.204 1.028 1.653
C 0.598 2.380 1.637
F 0.392 2.828 2.901
H -2.061 -0.791 -3.533
H 1.073 -1.880 -0.919
H -0.234 -2.914 -0.386
H -1.247 -0.986 0.869
H 0.335 -1.455 1.448
H 0.707 0.433 -1.380
H 1.654 2.466 1.390
H -0.018 2.947 0.944

**C#CN1CCN(OC)CC1**

conformer	shape	relative energy (eV)
1	C5-N6-O7-C8 -120°	0.000
2	C5-N6-O7-C8 122°	0.046
3	C5-N6-O7-C8 140°	0.326
4	C5-N6-O7-C8 -102°	0.329

**CC#C[C@H](CN)CCC(C)=O**

conformer	shape	relative energy (eV)
1	C3-C4-C5-N6 -52°; C4-C5-N6-H18 -174°; C3-C4-C7-C8 65°; C4-C7-C8-C9 83°; C7-C8-C9-C10 -163°	0.000
2	C3-C4-C5-N6 174°; C4-C5-N6-H18 -55°; C3-C4-C7-C8 59°; C4-C7-C8-C9 88°; C7-C8-C9-C10 -165°; hydrogen bond N6-H···O11 2.17 Å	0.012
3	C3-C4-C5-N6 -68°; C4-C5-N6-H18 59°; C3-C4-C7-C8 170°; C4-C7-C8-C9 61°; C7-C8-C9-C10 -169°	0.048
4	C3-C4-C5-N6 -66°; C4-C5-N6-H18 68°; C3-C4-C7-C8 179°; C4-C7-C8-C9 -85°; C7-C8-C9-C10 -59°	0.058
5	C3-C4-C5-N6 64°; C4-C5-N6-H18 -179°; C3-C4-C7-C8 60°; C4-C7-C8-C9 -175°; C7-C8-C9-C10 178°	0.064

**CN[C@H]1C[C@H]2[C@H](/N=C\[C@@]3(N(C)C)CCC[C@H]3OC)CCC[C@]2(Cl)C1**

conformer	shape	relative energy (eV)
1	C1-N2-C3-C4 62°; C5-C6-N7-C8 138°; N7-C8-C9-N10 50°; C8-C9-N10-C11 63°; C15-C16-O17-C18 -74°; C4 on C5 equatorial; N7 on C6 equatorial; Cl23 on C22 axial; C24 on C22 equatorial	0.000
2	C1-N2-C3-C4 165°; C5-C6-N7-C8 127°; N7-C8-C9-N10 -58°; C8-C9-N10-C11 -67°; C15-C16-O17-C18 -72°; C4 on C5 equatorial; N7 on C6 equatorial; Cl23 on C22 axial; C24 on C22 equatorial	0.065
3	C1-N2-C3-C4 61°; C5-C6-N7-C8 143°; N7-C8-C9-N10 -95°; C8-C9-N10-C11 -174°; C15-C16-O17-C18 -157°; C4 on C5 equatorial; N7 on C6 equatorial; Cl23 on C22 axial; C24 on C22 equatorial	0.194
4	C1-N2-C3-C4 -69°; C5-C6-N7-C8 147°; N7-C8-C9-N10 -103°; C8-C9-N10-C11 69°; C15-C16-O17-C18 -84°; C4 on C5 equatorial; N7 on C6 equatorial; Cl23 on C22 axial; C24 on C22 equatorial	0.291